One bond to hydrogen stretched or pressed: calculated positions (bohr) and forces (hartree/bohr, ±0.00018); atoms in the order of the SMILES, hydrogens last

molecule	bond	relaxed length (bohr)	length (bohr)	force on H, away from its neighbour (hartree/bohr)	energy above the relaxed shape (hartree)
CC(=C=O)N(C)C	C1–H10	2.056	2.675	-0.0882	0.0369
FCSSCC(F)(F)F	C5–H13	2.052	1.805	0.1271	0.0138
C#CC[C@@H]1C=C[C@H](C(=C)C)C=C1	C9–H21	2.044	1.882	0.0753	0.0057
C=C(C)COC(=O)Cc1ccc(C(F)(F)F)cc1	C11–H29	2.041	2.449	-0.0825	0.0205
C=CO[C@H](/C=C/Cc1ccccc1)c1ccco1	C7–H25	2.066	1.819	0.1206	0.0130
O[C@H](CCl)[C@H](O)Cc1ccco1	C11–H23	2.030	2.234	-0.0573	0.0065
C#CC[C@H](Cl)[C@H]1CO1	C3–H10	2.059	2.677	-0.0862	0.0363

CC(=C=O)N(C)C:

C1: at (-1.550, 1.020, 3.485); force (-0.0636, 0.0273, 0.0142)
C2: at (-1.125, 0.903, 0.687); force (-0.0050, 0.0021, -0.0008)
C3: at (-2.908, 1.624, -0.911); force (-0.0012, 0.0002, 0.0003)
O4: at (-4.384, 2.428, -2.347); force (0.0007, -0.0004, 0.0003)
N5: at (1.231, -0.043, -0.234); force (-0.0004, 0.0002, 0.0020)
C6: at (1.873, 0.874, -2.739); force (0.0007, 0.0003, 0.0000)
C7: at (1.370, -2.791, -0.124); force (0.0000, -0.0003, -0.0006)
H8: at (-1.470, -0.856, 4.337); force (-0.0056, 0.0021, 0.0012)
H9: at (-0.094, 2.184, 4.357); force (-0.0042, 0.0032, 0.0016)
H10: at (-3.945, 2.068, 4.051); force (0.0789, -0.0346, -0.0188)
H11: at (0.568, 0.189, -4.207); force (-0.0001, 0.0001, 0.0001)
H12: at (3.764, 0.226, -3.225); force (-0.0003, 0.0000, 0.0001)
H13: at (1.852, 2.930, -2.742); force (-0.0001, -0.0001, -0.0001)
H14: at (0.081, -3.691, -1.480); force (0.0000, 0.0001, 0.0000)
H15: at (3.295, -3.385, -0.542); force (0.0001, -0.0001, 0.0000)
H16: at (0.889, -3.439, 1.764); force (0.0000, -0.0002, 0.0003)

FCSSCC(F)(F)F:

F1: at (1.425, 3.786, -2.561); force (0.0002, -0.0005, -0.0003)
C2: at (1.986, 1.801, -4.161); force (-0.0004, 0.0005, 0.0002)
S3: at (0.094, -0.923, -3.489); force (0.0000, 0.0005, 0.0001)
S4: at (1.710, -2.151, -0.223); force (0.0006, -0.0011, 0.0001)
C5: at (0.072, -0.336, 2.166); force (0.0214, -0.1131, 0.0428)
C6: at (-2.368, -1.531, 3.030); force (0.0006, -0.0022, 0.0012)
F7: at (-3.450, -0.088, 4.808); force (0.0002, 0.0004, -0.0002)
F8: at (-1.991, -3.811, 4.040); force (-0.0002, -0.0003, 0.0000)
F9: at (-4.031, -1.793, 1.157); force (0.0001, 0.0002, -0.0003)
H10: at (1.547, 2.370, -6.091); force (0.0000, -0.0001, 0.0001)
H11: at (3.978, 1.352, -3.944); force (0.0000, 0.0000, 0.0001)
H12: at (1.328, -0.232, 3.794); force (-0.0002, -0.0014, 0.0000)
H13: at (-0.256, 1.332, 1.558); force (-0.0222, 0.1172, -0.0438)

C#CC[C@@H]1C=C[C@H](C(=C)C)C=C1:

C1: at (0.468, 5.426, -6.749); force (-0.0001, -0.0001, 0.0004)
C2: at (-0.361, 4.762, -4.732); force (0.0003, 0.0003, -0.0009)
C3: at (-1.295, 3.958, -2.263); force (0.0000, -0.0002, 0.0001)
C4: at (0.858, 3.251, -0.422); force (-0.0001, 0.0003, -0.0001)
C5: at (2.366, 1.069, -1.411); force (0.0000, -0.0007, 0.0006)
C6: at (2.596, -1.134, -0.210); force (0.0001, 0.0006, -0.0003)
C7: at (1.383, -1.725, 2.289); force (0.0004, 0.0000, 0.0004)
C8: at (-0.378, -3.979, 2.068); force (-0.0017, -0.0008, -0.0009)
C9: at (0.036, -6.080, 3.400); force (-0.0564, 0.0056, -0.0447)
C10: at (-2.570, -3.713, 0.295); force (0.0000, 0.0000, -0.0005)
C11: at (0.011, 0.526, 3.345); force (0.0001, 0.0003, -0.0002)
C12: at (-0.217, 2.729, 2.145); force (-0.0001, -0.0004, 0.0003)
H13: at (1.176, 6.014, -8.531); force (-0.0001, -0.0001, 0.0002)
H14: at (-2.419, 5.478, -1.439); force (-0.0001, 0.0001, 0.0001)
H15: at (-2.540, 2.329, -2.489); force (0.0001, 0.0001, 0.0001)
H16: at (2.092, 4.910, -0.303); force (-0.0001, -0.0002, -0.0001)
H17: at (3.286, 1.338, -3.219); force (0.0001, 0.0002, -0.0002)
H18: at (3.702, -2.635, -1.057); force (-0.0001, -0.0001, 0.0000)
H19: at (2.867, -2.266, 3.627); force (-0.0001, 0.0000, -0.0002)
H20: at (-1.211, -7.692, 3.254); force (-0.0010, 0.0004, -0.0009)
H21: at (1.506, -6.223, 4.566); force (0.0589, -0.0056, 0.0466)
H22: at (-3.737, -5.406, 0.304); force (0.0002, 0.0002, 0.0000)
H23: at (-3.741, -2.100, 0.820); force (-0.0002, 0.0002, 0.0000)
H24: at (-1.911, -3.376, -1.630); force (-0.0002, 0.0001, 0.0001)
H25: at (-0.837, 0.287, 5.194); force (-0.0001, 0.0000, 0.0000)
H26: at (-1.247, 4.259, 3.039); force (0.0001, 0.0000, 0.0000)

C=C(C)COC(=O)Cc1ccc(C(F)(F)F)cc1:

C1: at (-5.960, -3.345, 3.190); force (-0.0006, -0.0004, 0.0000)
C2: at (-4.946, -1.278, 2.164); force (0.0003, 0.0001, 0.0000)
C3: at (-2.740, 0.091, 3.297); force (-0.0004, 0.0003, 0.0002)
C4: at (-6.051, -0.185, -0.204); force (-0.0005, 0.0002, 0.0001)
O5: at (-4.138, 0.008, -2.142); force (-0.0003, -0.0006, 0.0002)
C6: at (-3.075, 2.287, -2.473); force (0.0004, 0.0003, -0.0001)
O7: at (-3.710, 4.191, -1.405); force (-0.0002, 0.0004, 0.0000)
C8: at (-0.868, 2.101, -4.275); force (0.0001, -0.0009, -0.0002)
C9: at (1.412, 1.225, -2.802); force (0.0003, 0.0007, 0.0005)
C10: at (1.998, -1.336, -2.639); force (-0.0002, -0.0052, -0.0011)
C11: at (4.022, -2.154, -1.183); force (0.0161, -0.0717, 0.0039)
C12: at (5.468, -0.398, 0.130); force (0.0015, -0.0046, 0.0006)
C13: at (7.600, -1.264, 1.783); force (0.0010, -0.0014, -0.0002)
F14: at (9.507, 0.396, 1.806); force (0.0000, 0.0002, 0.0000)
F15: at (6.859, -1.556, 4.189); force (-0.0003, 0.0001, 0.0000)
F16: at (8.544, -3.485, 1.032); force (0.0003, 0.0012, 0.0007)
C17: at (4.896, 2.164, -0.007); force (-0.0004, -0.0003, -0.0005)
C18: at (2.874, 2.966, -1.471); force (-0.0004, 0.0005, 0.0000)
H19: at (-5.252, -4.111, 4.947); force (0.0000, 0.0000, -0.0001)
H20: at (-7.538, -4.302, 2.310); force (0.0005, 0.0001, 0.0001)
H21: at (-1.109, 0.021, 2.037); force (0.0003, -0.0001, -0.0002)
H22: at (-3.188, 2.081, 3.594); force (0.0000, -0.0002, 0.0001)
H23: at (-2.199, -0.754, 5.091); force (0.0001, 0.0000, 0.0000)
H24: at (-6.818, 1.695, 0.134); force (0.0001, -0.0003, -0.0001)
H25: at (-7.504, -1.413, -0.976); force (0.0002, 0.0002, 0.0000)
H26: at (-0.548, 3.963, -5.077); force (0.0001, 0.0002, 0.0000)
H27: at (-1.311, 0.762, -5.770); force (0.0000, 0.0002, 0.0001)
H28: at (0.856, -2.699, -3.649); force (0.0002, 0.0006, 0.0003)
H29: at (4.570, -4.537, -1.052); force (-0.0185, 0.0803, -0.0043)
H30: at (6.031, 3.519, 1.014); force (0.0001, -0.0002, 0.0000)
H31: at (2.411, 4.954, -1.569); force (0.0001, 0.0000, -0.0001)

C=CO[C@H](/C=C/Cc1ccccc1)c1ccco1:

C1: at (2.245, -0.258, -6.956); force (0.0001, 0.0000, 0.0009)
C2: at (4.068, 0.966, -5.719); force (-0.0002, -0.0002, -0.0001)
O3: at (4.553, 0.978, -3.202); force (-0.0001, -0.0001, 0.0002)
C4: at (3.152, -0.752, -1.677); force (0.0003, 0.0002, -0.0001)
C5: at (0.564, 0.193, -0.992); force (0.0005, -0.0003, 0.0000)
C6: at (-0.268, 2.509, -1.494); force (0.0008, -0.0004, 0.0015)
C7: at (-2.833, 3.517, -0.784); force (0.0550, -0.0293, 0.0958)
C8: at (-4.416, 1.700, 0.713); force (0.0007, -0.0009, 0.0025)
C9: at (-6.064, 0.035, -0.491); force (0.0006, 0.0010, -0.0004)
C10: at (-7.452, -1.720, 0.888); force (-0.0004, -0.0003, 0.0003)
C11: at (-7.203, -1.834, 3.501); force (-0.0002, -0.0001, 0.0005)
C12: at (-5.568, -0.178, 4.725); force (-0.0001, -0.0002, -0.0001)
C13: at (-4.188, 1.573, 3.336); force (-0.0002, -0.0006, 0.0000)
C14: at (4.662, -1.222, 0.647); force (0.0002, -0.0005, -0.0005)
C15: at (4.402, -0.479, 3.086); force (-0.0001, 0.0004, 0.0008)
C16: at (6.500, -1.537, 4.428); force (0.0002, -0.0001, -0.0004)
C17: at (7.860, -2.838, 2.692); force (0.0001, -0.0002, 0.0003)
O18: at (6.767, -2.682, 0.376); force (-0.0005, 0.0005, -0.0001)
H19: at (0.825, -1.391, -6.032); force (0.0001, 0.0001, -0.0002)
H20: at (2.171, -0.077, -8.982); force (-0.0001, -0.0001, -0.0006)
H21: at (5.423, 2.145, -6.690); force (0.0001, 0.0001, -0.0001)
H22: at (2.994, -2.535, -2.716); force (0.0000, -0.0002, -0.0002)
H23: at (-0.615, -1.149, 0.011); force (-0.0001, 0.0000, 0.0001)
H24: at (0.958, 3.801, -2.504); force (0.0002, 0.0001, -0.0002)
H25: at (-3.711, 3.994, -2.304); force (-0.0582, 0.0312, -0.1009)
H26: at (-2.570, 5.260, 0.292); force (0.0010, -0.0004, 0.0018)
H27: at (-6.257, 0.115, -2.526); force (0.0000, -0.0002, -0.0002)
H28: at (-8.726, -2.993, -0.075); force (0.0001, 0.0000, 0.0000)
H29: at (-8.281, -3.197, 4.578); force (0.0003, 0.0003, -0.0003)
H30: at (-5.371, -0.252, 6.758); force (0.0000, 0.0001, -0.0002)
H31: at (-2.911, 2.855, 4.293); force (0.0000, 0.0001, 0.0000)
H32: at (2.903, 0.680, 3.823); force (0.0001, -0.0001, -0.0002)
H33: at (6.934, -1.353, 6.404); force (-0.0001, 0.0001, 0.0000)
H34: at (9.568, -3.930, 2.794); force (-0.0001, 0.0000, 0.0000)

O[C@H](CCl)[C@H](O)Cc1ccco1:

O1: at (-2.257, 3.842, -1.082); force (-0.0001, 0.0003, -0.0003)
C2: at (-2.493, 1.246, -0.469); force (0.0001, 0.0002, 0.0005)
C3: at (-5.235, 0.488, -0.178); force (-0.0006, 0.0004, 0.0005)
Cl4: at (-6.920, 1.098, -3.048); force (0.0001, 0.0000, 0.0000)
C5: at (-1.093, 0.912, 2.031); force (-0.0004, 0.0001, 0.0000)
O6: at (-2.057, 2.617, 3.849); force (-0.0001, -0.0002, 0.0000)
C7: at (1.768, 1.250, 1.737); force (0.0003, -0.0001, -0.0003)
C8: at (2.994, -0.779, 0.235); force (0.0000, -0.0003, 0.0004)
C9: at (4.121, -2.993, 0.876); force (-0.0002, 0.0005, 0.0000)
C10: at (4.876, -4.178, -1.438); force (0.0005, -0.0012, -0.0009)
C11: at (4.147, -2.594, -3.308); force (0.0039, -0.0003, -0.0542)
O12: at (2.994, -0.511, -2.332); force (0.0003, -0.0002, -0.0023)
H13: at (-3.317, 4.174, -2.521); force (0.0002, -0.0001, 0.0002)
H14: at (-1.610, 0.078, -1.923); force (0.0002, -0.0002, -0.0003)
H15: at (-5.405, -1.522, 0.200); force (0.0000, -0.0003, 0.0001)
H16: at (-6.151, 1.571, 1.305); force (0.0002, -0.0002, -0.0005)
H17: at (-1.465, -0.983, 2.756); force (0.0001, -0.0001, 0.0001)
H18: at (-2.155, 4.237, 3.025); force (0.0001, 0.0001, 0.0000)
H19: at (2.575, 1.249, 3.630); force (0.0000, 0.0001, 0.0001)
H20: at (2.144, 3.085, 0.880); force (0.0000, 0.0000, 0.0000)
H21: at (4.397, -3.684, 2.769); force (0.0001, -0.0001, -0.0001)
H22: at (5.835, -5.953, -1.669); force (0.0001, -0.0001, -0.0001)
H23: at (4.325, -2.657, -5.534); force (-0.0047, 0.0018, 0.0571)

C#CC[C@H](Cl)[C@H]1CO1:

C1: at (4.208, 0.753, 3.758); force (0.0007, 0.0005, 0.0003)
C2: at (2.380, -0.415, 3.071); force (-0.0036, -0.0076, -0.0008)
C3: at (0.159, -1.806, 2.206); force (0.0094, -0.0658, 0.0159)
C4: at (-0.338, -1.524, -0.618); force (0.0020, -0.0066, 0.0014)
Cl5: at (2.203, -2.837, -2.418); force (-0.0002, 0.0004, -0.0005)
C6: at (-0.691, 1.179, -1.390); force (0.0005, 0.0010, 0.0015)
C7: at (-2.522, 1.846, -3.333); force (-0.0004, -0.0003, 0.0000)
O8: at (-3.099, 2.189, -0.707); force (0.0000, 0.0003, 0.0000)
H9: at (5.825, 1.766, 4.375); force (0.0001, 0.0003, 0.0000)
H10: at (0.431, -4.402, 2.798); force (-0.0091, 0.0836, -0.0190)
H11: at (-1.517, -1.108, 3.190); force (0.0007, -0.0055, 0.0014)
H12: at (-2.020, -2.593, -1.115); force (-0.0003, -0.0001, -0.0001)
H13: at (0.902, 2.416, -1.033); force (-0.0001, -0.0001, -0.0001)
H14: at (-2.280, 3.579, -4.390); force (0.0002, -0.0001, 0.0000)
H15: at (-3.579, 0.359, -4.258); force (0.0001, -0.0001, 0.0000)